Computed bond lengths and angles (gas phase, atoms numbered as in the SMILES, hydrogens last)

C#C/C=C\[C@H](O)[Si](C)(C)C:

bond: length (Å)
C1#C2: 1.209
C2-C3: 1.425
C3=C4: 1.344
C4-C5: 1.487
C5-O6: 1.437
C5-Si7: 1.906
Si7-C8: 1.865
Si7-C9: 1.865
Si7-C10: 1.863

angle: value (degrees)
C1-C2-C3: 179.1
C2-C3-C4: 123.5
C3-C4-C5: 125.5
C4-C5-O6: 111.3
C4-C5-Si7: 111.7
O6-C5-Si7: 106.1
C5-Si7-C8: 108.2
C5-Si7-C9: 108.1
C5-Si7-C10: 107.5
C8-Si7-C9: 111.1
C8-Si7-C10: 111.0
C9-Si7-C10: 110.7

CC(=O)NC(=N)Cc1cccs1:

bond: length (Å)
C1-C2: 1.508
C2=O3: 1.215
C2-N4: 1.375
N4-C5: 1.405
C5=N6: 1.267
C5-C7: 1.513
C7-C8: 1.497
C8:C9: 1.369
C9:C10: 1.423
C10:C11: 1.364
C11:S12: 1.713
S12:C8: 1.721

angle: value (degrees)
C1-C2-O3: 122.5
C1-C2-N4: 114.4
O3-C2-N4: 123.1
C2-N4-C5: 126.5
N4-C5-N6: 126.8
N4-C5-C7: 112.9
N6-C5-C7: 120.3
C5-C7-C8: 113.9
C7-C8-C9: 127.8
C7-C8-S12: 121.4
C9-C8-S12: 110.7
C8-C9-C10: 113.1
C9-C10-C11: 112.2
C10-C11-S12: 111.7

CS(=O)(=O)C/C(O)=C/CF:

bond: length (Å)
C1-S2: 1.762
S2=O3: 1.444
S2=O4: 1.429
S2-C5: 1.782
C5-C6: 1.499
C6-O7: 1.356
C6=C8: 1.337
C8-C9: 1.486
C9-F10: 1.396

angle: value (degrees)
C1-S2-O3: 107.9
C1-S2-O4: 109.0
C1-S2-C5: 104.5
O3-S2-O4: 119.7
O3-S2-C5: 106.1
O4-S2-C5: 108.6
S2-C5-C6: 112.6
C5-C6-O7: 116.6
C5-C6-C8: 121.9
O7-C6-C8: 121.4
C6-C8-C9: 123.4
C8-C9-F10: 109.2

C=Cc1ccnc(C(C)=O)n1:

bond: length (Å)
C1=C2: 1.335
C2-C3: 1.468
C3:C4: 1.396
C4:C5: 1.384
C5:N6: 1.334
N6:C7: 1.337
C7-C8: 1.519
C8-C9: 1.503
C8=O10: 1.208
C7:N11: 1.328
N11:C3: 1.338

angle: value (degrees)
C1-C2-C3: 122.9
C2-C3-C4: 121.0
C2-C3-N11: 118.3
C4-C3-N11: 120.7
C3-C4-C5: 117.4
C4-C5-N6: 122.3
C5-N6-C7: 115.6
N6-C7-C8: 116.2
N6-C7-N11: 127.0
C8-C7-N11: 116.8
C7-C8-C9: 116.9
C7-C8-O10: 120.2
C9-C8-O10: 122.9
C7-N11-C3: 116.9

NCC(=C=O)c1ccc(F)cc1:

bond: length (Å)
N1-C2: 1.455
C2-C3: 1.521
C3=C4: 1.319
C4=O5: 1.164
C3-C6: 1.472
C6:C7: 1.401
C7:C8: 1.386
C8:C9: 1.384
C9-F10: 1.343
C9:C11: 1.380
C11:C12: 1.392
C12:C6: 1.397

angle: value (degrees)
N1-C2-C3: 115.8
C2-C3-C4: 117.3
C2-C3-C6: 122.2
C4-C3-C6: 120.5
C3-C4-O5: 178.8
C3-C6-C7: 121.6
C3-C6-C12: 120.3
C7-C6-C12: 118.1
C6-C7-C8: 121.3
C7-C8-C9: 118.7
C8-C9-F10: 119.0
C8-C9-C11: 121.8
F10-C9-C11: 119.2
C9-C11-C12: 118.8

O=[N+]([O-])c1ccc(C[C@H](F)CCl)cc1:

bond: length (Å)
O1=N2: 1.222
N2-O3: 1.222
N2-C4: 1.468
C4:C5: 1.386
C5:C6: 1.387
C6:C7: 1.397
C7-C8: 1.504
C8-C9: 1.521
C9-F10: 1.394
C9-C11: 1.514
C11-Cl12: 1.780
C7:C13: 1.396
C13:C14: 1.389
C14:C4: 1.385

angle: value (degrees)
O1-N2-O3: 124.8
O1-N2-C4: 117.6
O3-N2-C4: 117.6
N2-C4-C5: 118.9
N2-C4-C14: 118.9
C5-C4-C14: 122.3
C4-C5-C6: 118.5
C5-C6-C7: 120.9
C6-C7-C8: 120.5
C6-C7-C13: 119.0
C8-C7-C13: 120.5
C7-C8-C9: 113.5
C8-C9-F10: 108.8
C8-C9-C11: 115.2